**Computed bonds broken and formed (isolated molecules, 298.15 K, bond dissociation enthalpies in kcal/mol, machine-learned potential, ±0.5 kcal/mol)**

COCC(=O)C=C(O)S + Br → COCC(=O)Br + C=C(O)S; broken C-C in COCC(=O)C=C(O)S 111.3, Br-H in Br 87.2; formed C-Br in COCC(=O)Br 69.3, C-H in C=C(O)S 113.5; ΔH 198.5 - 182.8 = 15.7 kcal/mol

C=CS(=O)(=O)CCC=O + ClCl → C=CS(=O)(=O)CCl + O=CCCl; broken C-C in C=CS(=O)(=O)CCC=O 86.0, Cl-Cl in ClCl 57.8; formed C-Cl in C=CS(=O)(=O)CCl 81.9, C-Cl in O=CCCl 74.6; ΔH 143.8 - 156.5 = -12.7 kcal/mol

C#CC1OC1CCl + O → C#CC1OC1CO + Cl; broken C-Cl in C#CC1OC1CCl 81.3, O-H in O 118.6; formed C-O in C#CC1OC1CO 92.8, Cl-H in Cl 103.0; ΔH 199.9 - 195.8 = 4.1 kcal/mol

Brc1ccnc(Cc2ccccc2)n1 + Br → BrBr + c1ccc(Cc2ncccn2)cc1; broken Br-C in Brc1ccnc(Cc2ccccc2)n1 76.8, Br-H in Br 87.2; formed Br-Br in BrBr 46.0, C-H in c1ccc(Cc2ncccn2)cc1 106.3; ΔH 164.0 - 152.3 = 11.7 kcal/mol

CCc1cncc(C(=O)OC)c1 + S → CS + COC(=O)c1cncc(C)c1; broken C-C in CCc1cncc(C(=O)OC)c1 78.3, S-H in S 90.9; formed C-S in CS 74.4, C-H in COC(=O)c1cncc(C)c1 90.3; ΔH 169.2 - 164.7 = 4.5 kcal/mol

C=CC(CC(C)=O)NC=CCOC + [H][H] → C=CCNC=CCOC + CC(C)=O; broken C-C in C=CC(CC(C)=O)NC=CCOC 60.4, H-H in [H][H] 104.1; formed C-H in C=CCNC=CCOC 75.6, C-H in CC(C)=O 96.4; ΔH 164.5 - 172.0 = -7.5 kcal/mol

CC(=O)Nc1nc2ccc(C(N)=O)cc2[nH]1 + F → CC(=O)F + NC(=O)c1ccc2nc(N)[nH]c2c1; broken C-N in CC(=O)Nc1nc2ccc(C(N)=O)cc2[nH]1 84.1, F-H in F 136.3; formed C-F in CC(=O)F 121.7, N-H in NC(=O)c1ccc2nc(N)[nH]c2c1 88.5; ΔH 220.4 - 210.2 = 10.2 kcal/mol

CC(=O)CC(C)(C)C#N + ClCl → Cl + CC(=O)CC(C)(C#N)CCl; broken H-C in CC(=O)CC(C)(C)C#N 103.2, Cl-Cl in ClCl 57.8; formed H-Cl in Cl 103.0, C-Cl in CC(=O)CC(C)(C#N)CCl 85.6; ΔH 161.0 - 188.6 = -27.6 kcal/mol